**Electron affinities of radicals (calculated, isolated molecules, 298.15 K, ±0.02 eV)**

radical: anion, electron affinity (eV)
- O=[N+]([O-])CS(=O)(=O)[N]CC(F)(F)F: O=[N+]([O-])CS(=O)(=O)[N-]CC(F)(F)F, 4.192